## Dissociation curves of hydrogen bromide, Br and fluoromethane, CF, Br···F, calculated (isolated molecules, molecules kept rigid in the shapes that they have in contact, zero with the same shapes far apart, ±0.004 eV)

distance (Å)  energy (eV)
3.00          -0.042
3.20          -0.126
3.40          -0.144
3.60          -0.135
3.80          -0.116
4.10          -0.086
4.40          -0.063
4.90          -0.038
5.40          -0.023
6.40          -0.010
7.40          -0.005
9.40          -0.002